**Electron affinities of radicals (calculated, isolated molecules, 298.15 K, ±0.5 kcal/mol)**

radical,anion,electron affinity (kcal/mol)
CSN1CC[C](C=O)C1,CSN1CC[C-](C=O)C1,43.4